**Calculated enthalpies of homolysis of O=Cc1coc(C(=O)O)n1 (gas phase, 298.15 K, ±2 kJ/mol)**

bond: radicals formed, enthalpy of homolysis (kJ/mol)
C-C: [CH]=O + O=C(O)c1n[c]co1, 434
C-C: O=Cc1co[c]n1 + O=[C]O, 450
C-O: O=[C]c1nc(C=O)co1 + [OH], 459
C-H: O=[C]c1coc(C(=O)O)n1 + [H], 386
C-H: O=Cc1[c]oc(C(=O)O)n1 + [H], 514
O-H: [O]C(=O)c1nc(C=O)co1 + [H], 468